**Isomers, computed (isolated molecules, 298.15 K)**

C4H10N2 (±0.007 eV):

isomer: enthalpy above the lowest of these (eV)
C/C(N)=C\CN: 0.155
C/C(N)=C/CN: 0.000

C13H11ClO (±0.03 eV):

Clc1ccc(C/C=C/c2ccco2)cc1: 0.798
C#C/C=C/O[C@@H](C=C)c1ccc(Cl)cc1: 3.025
C#CCCC(=O)/C=C/c1ccc(Cl)cc1: 1.944
Clc1ccc(/C=C/Cc2ccco2)cc1: 0.863
ClCOc1cccc(-c2ccccc2)c1: 0.000

C9H12N4O5S2 (±0.04 eV):

NS(=O)(=O)c1coc([N+](=O)[O-])c1/C=N/[C@@H]1CNCSC1: 3.770
O=C(O)c1cncn1C(=O)S(=O)(=O)N[C@@H]1CNCSC1: 0.000

C16H25N3 (±0.013 eV):

C=C[C@@H]1CC[C@@H]2CC[C@H]2C[C@@H]1CCCn1cncn1: 0.015
C=C[C@@H]1CC[C@@H]2CC[C@@H]2C[C@H]1CCCn1cncn1: 0.000
C=C[C@@H]1CC[C@@H]2CC[C@H]2C[C@H]1CCCn1cncn1: 0.064
C=C[C@@H]1CC[C@H]2CC[C@@H]2C[C@@H]1CCCn1cncn1: 0.000

C15H17F3N2O3 (±0.014 eV):

O=C[C@@H]1CCCC[C@@H]1/N=C\c1ccnc(OCOC(F)(F)F)c1: 0.287
O=C[C@@H]1CCCC[C@H]1/N=C/c1ccnc(OCOC(F)(F)F)c1: 0.000
O=C[C@@H]1CCCC[C@H]1/N=C\c1ccnc(OCOC(F)(F)F)c1: 0.305
O=C[C@@H]1CCCC[C@@H]1/N=C/c1ccnc(OCOC(F)(F)F)c1: 0.003

C6H9F3O (±0.02 eV):

COC/C=C(\C)C(F)(F)F: 1.250
FC(F)(F)C1CCOCC1: 0.234
O[C@@H]1CCC[C@H]1C(F)(F)F: 0.000
OC[C@@H]1CC[C@H]1C(F)(F)F: 0.845
O=CC[C@@H](CF)CC(F)F: 0.843
C[C@@H](CCC=O)C(F)(F)F: 0.182